Calculated positions (Å), a molecule relaxed and distorted. Atoms in the order of the SMILES, hydrogens last

C=CO[C@@H](/C=C\C(C)C)CCO

Relaxed:
{"atoms": ["C", "C", "O", "C", "C", "C", "C", "C", "C", "C", "C", "O", "H", "H", "H", "H", "H", "H", "H", "H", "H", "H", "H", "H", "H", "H", "H", "H", "H", "H"],
 "positions": [[-1.908, -1.772, 1.673], [-1.489, -1.805, 0.409], [-1.115, -0.763, -0.378], [-1.255, 0.556, 0.175], [-0.245, 0.863, 1.25], [1.061, 0.586, 1.221], [1.835, -0.13, 0.153], [3.066, 0.689, -0.229], [2.248, -1.513, 0.655], [-1.172, 1.54, -0.983], [-2.198, 1.288, -2.078], [-1.856, 0.2, -2.915], [-2.182, -2.703, 2.141], [-1.976, -0.869, 2.256], [-1.406, -2.733, -0.141], [-2.26, 0.613, 0.609], [-0.637, 1.391, 2.112], [1.652, 0.893, 2.08], [1.207, -0.258, -0.727], [3.712, 0.834, 0.639], [3.646, 0.178, -0.997], [2.787, 1.672, -0.608], [2.867, -1.424, 1.549], [1.374, -2.113, 0.907], [2.826, -2.04, -0.104], [-0.169, 1.519, -1.412], [-1.325, 2.538, -0.566], [-2.262, 2.158, -2.729], [-3.187, 1.138, -1.628], [-1.639, -0.533, -2.332]]}

1.362 eV higher:
{"atoms": ["C", "C", "O", "C", "C", "C", "C", "C", "C", "C", "C", "O", "H", "H", "H", "H", "H", "H", "H", "H", "H", "H", "H", "H", "H", "H", "H", "H", "H", "H"],
 "positions": [[-1.923, -1.727, 1.681], [-1.499, -1.746, 0.446], [-1.067, -0.708, -0.386], [-1.272, 0.584, 0.192], [-0.241, 0.906, 1.265], [1.008, 0.657, 1.243], [1.788, -0.091, 0.142], [3.08, 0.684, -0.28], [2.289, -1.535, 0.668], [-1.164, 1.539, -1.004], [-2.205, 1.31, -2.1], [-1.825, 0.143, -2.978], [-2.236, -2.799, 2.135], [-1.976, -0.815, 2.24], [-1.388, -2.727, -0.212], [-2.316, 0.588, 0.62], [-0.64, 1.376, 2.096], [1.65, 0.835, 2.098], [1.185, -0.28, -0.769], [3.65, 0.826, 0.603], [3.676, 0.229, -1.025], [2.784, 1.696, -0.55], [2.834, -1.335, 1.501], [1.392, -2.16, 0.898], [2.885, -2.058, -0.116], [-0.159, 1.496, -1.37], [-1.336, 2.57, -0.556], [-2.27, 2.132, -2.774], [-3.175, 1.052, -1.665], [-1.681, -0.538, -2.324]]}